Conformers (computed, isolated molecules, atoms numbered as in the SMILES, hydrogens last, ±0.1 kcal/mol)

**CC(=O)NC[C@@H]1SCCN[C@@H]2N[C@@H](C(F)(F)F)C[C@]21N(C)C**

conformer: shape, ΔE (kcal/mol)
1: C1-C2-N4-C5 174°; C2-N4-C5-C6 -82°; N4-C5-C6-S7 -65°; N12-C13-C14-F15 176°; C18-C19-N20-C21 -173°, 0.00
2: C1-C2-N4-C5 -179°; C2-N4-C5-C6 -152°; N4-C5-C6-S7 -52°; N12-C13-C14-F15 176°; C18-C19-N20-C21 -157°, 0.51
3: C1-C2-N4-C5 174°; C2-N4-C5-C6 -81°; N4-C5-C6-S7 -58°; N12-C13-C14-F15 -180°; C18-C19-N20-C21 -88°, 1.74
4: C1-C2-N4-C5 178°; C2-N4-C5-C6 -143°; N4-C5-C6-S7 -54°; N12-C13-C14-F15 59°; C18-C19-N20-C21 72°, 2.44
5: C1-C2-N4-C5 -174°; C2-N4-C5-C6 -180°; N4-C5-C6-S7 77°; N12-C13-C14-F15 -180°; C18-C19-N20-C21 -91°; hydrogen bond N4-H···N10 2.14 Å, 3.14

**CC(=O)NC[C@@H]1SCCN[C@@H]2N[C@H](C(F)(F)F)C[C@@]21N(C)C**

1: C1-C2-N4-C5 174°; C2-N4-C5-C6 -74°; N4-C5-C6-S7 -63°; N12-C13-C14-F15 -175°; C18-C19-N20-C21 52°, 0.00
2: C1-C2-N4-C5 -173°; C2-N4-C5-C6 86°; N4-C5-C6-S7 -164°; N12-C13-C14-F15 -55°; C18-C19-N20-C21 48°; hydrogen bond N4-H···N20 2.25 Å, 1.57
3: C1-C2-N4-C5 -173°; C2-N4-C5-C6 74°; N4-C5-C6-S7 -157°; N12-C13-C14-F15 177°; C18-C19-N20-C21 171°, 3.71
4: C1-C2-N4-C5 -175°; C2-N4-C5-C6 75°; N4-C5-C6-S7 -157°; N12-C13-C14-F15 -63°; C18-C19-N20-C21 170°, 3.73
5: C1-C2-N4-C5 -16°; C2-N4-C5-C6 -93°; N4-C5-C6-S7 -69°; N12-C13-C14-F15 65°; C18-C19-N20-C21 44°, 3.73

**CC(=O)NC[C@@H]1SCCN[C@@H]2N[C@H](C(F)(F)F)C[C@]21N(C)C**

1: C1-C2-N4-C5 173°; C2-N4-C5-C6 -74°; N4-C5-C6-S7 -81°; N12-C13-C14-F15 -58°; C18-C19-N20-C21 73°; hydrogen bond N10-H···N20 2.13 Å, 0.00
2: C1-C2-N4-C5 177°; C2-N4-C5-C6 -74°; N4-C5-C6-S7 -60°; N12-C13-C14-F15 177°; C18-C19-N20-C21 -62°, 2.58
3: C1-C2-N4-C5 173°; C2-N4-C5-C6 -72°; N4-C5-C6-S7 -72°; N12-C13-C14-F15 -62°; C18-C19-N20-C21 166°, 3.95
4: C1-C2-N4-C5 -170°; C2-N4-C5-C6 -127°; N4-C5-C6-S7 89°; N12-C13-C14-F15 56°; C18-C19-N20-C21 -87°; hydrogen bond N4-H···N20 2.18 Å, 5.15
5: C1-C2-N4-C5 171°; C2-N4-C5-C6 -76°; N4-C5-C6-S7 -57°; N12-C13-C14-F15 174°; C18-C19-N20-C21 -93°, 5.65

**CC(=O)NCC[C@@H](B(O)O)C(C)(C)c1ccc(O)c([N+](=O)[O-])c1**

1: C1-C2-N4-C5 -178°; C2-N4-C5-C6 -96°; N4-C5-C6-C7 56°; C5-C6-C7-B8 58°; C6-C7-B8-O9 24°; hydrogen bond O18-H···O22 1.73 Å, 0.00
2: C1-C2-N4-C5 -178°; C2-N4-C5-C6 77°; N4-C5-C6-C7 -166°; C5-C6-C7-B8 -43°; C6-C7-B8-O9 -110°; hydrogen bond O18-H···O22 1.73 Å, 0.54
3: C1-C2-N4-C5 178°; C2-N4-C5-C6 -82°; N4-C5-C6-C7 -58°; C5-C6-C7-B8 71°; C6-C7-B8-O9 58°; hydrogen bond O18-H···O21 1.73 Å, 1.47
4: C1-C2-N4-C5 179°; C2-N4-C5-C6 -79°; N4-C5-C6-C7 179°; C5-C6-C7-B8 66°; C6-C7-B8-O9 55°; hydrogen bond O18-H···O22 1.73 Å, 2.78
5: C1-C2-N4-C5 2°; C2-N4-C5-C6 160°; N4-C5-C6-C7 -58°; C5-C6-C7-B8 167°; C6-C7-B8-O9 45°; hydrogen bond O18-H···O22 1.73 Å, 5.73